# Enthalpies of homolysis, computed (isolated molecules, 298.15 K, some bonds left out, ±0.5 kcal/mol)

## CC(=O)c1cscc1Cc1ccccc1

bond: radicals formed; enthalpy of homolysis (kcal/mol)
C-C: [CH3] (methyl radical) + O=[C]c1cscc1Cc1ccccc1; 84.5
C-C: C[C]=O (acetyl radical) + [c]1cscc1Cc1ccccc1; 101.2
C-C: CC(=O)c1[c]csc1 + [CH2]c1ccccc1 (benzyl radical); 94.1
C-C: [CH2]c1cscc1C(C)=O + [c]1ccccc1 (phenyl radical); 92.3
C-H: [CH2]C(=O)c1cscc1Cc1ccccc1 + [H] (hydrogen atom); 96.9
C-H: CC(=O)c1[c]scc1Cc1ccccc1 + [H] (hydrogen atom); 116.6
C-H: CC(=O)c1cs[c]c1Cc1ccccc1 + [H] (hydrogen atom); 118.3
C-H: CC(=O)c1cscc1[CH]c1ccccc1 + [H] (hydrogen atom); 84.1
C-H: CC(=O)c1cscc1Cc1[c]cccc1 + [H] (hydrogen atom); 112.7
C-H: CC(=O)c1cscc1Cc1c[c]ccc1 + [H] (hydrogen atom); 112.5
C-H: CC(=O)c1cscc1Cc1cc[c]cc1 + [H] (hydrogen atom); 112.9

## COC(=O)C=CC=C=O

C-O: C[O] (methoxy radical) + O=[C]C=CC=C=O; 100.5
C-C: CO[C]=O + [CH]=CC=C=O; 109.9
C-C: [CH]=CC(=O)OC + [CH]=C=O; 111.8
C-H: [CH2]OC(=O)C=CC=C=O + [H] (hydrogen atom); 99.0
C-H: COC(=O)[C]=CC=C=O + [H] (hydrogen atom); 114.3
C-H: COC(=O)C=[C]C=C=O + [H] (hydrogen atom); 108.1
C-H: COC(=O)C=C[C]=C=O + [H] (hydrogen atom); 100.2

## C#CC(=O)CCC(=O)O

C-C: [C]#C + O=[C]CCC(=O)O; 115.9
C-C: C#C[C]=O + [CH2]CC(=O)O; 84.7
C-C: C#CC([CH2])=O + [CH2]C(=O)O; 81.1
C-C: C#CC(=O)C[CH2] + O=[C]O; 93.6
C-O: C#CC(=O)CC[C]=O + [OH] (hydroxyl radical); 110.3
C-H: [C]#CC(=O)CCC(=O)O + [H] (hydrogen atom); 132.4
C-H: C#CC(=O)[CH]CC(=O)O + [H] (hydrogen atom); 92.8
C-H: C#CC(=O)C[CH]C(=O)O + [H] (hydrogen atom); 95.6
O-H: C#CC(=O)CCC([O])=O + [H] (hydrogen atom); 110.6

## CC(=O)Oc1cc(CN)n[nH]1

C-C: [CH3] (methyl radical) + NCc1cc(O[C]=O)[nH]n1; 96.1
C-O: C[C]=O (acetyl radical) + NCc1cc([O])[nH]n1; 65.7
C-O: CC([O])=O + NCc1c[c][nH]n1; 105.1
C-C: CC(=O)Oc1c[c]n[nH]1 + [CH2]N; 101.1
C-N: [CH2]c1cc(OC(C)=O)[nH]n1 + [NH2] (amino radical); 75.5
C-H: [CH2]C(=O)Oc1cc(CN)n[nH]1 + [H] (hydrogen atom); 98.1
C-H: CC(=O)Oc1[c]c(CN)n[nH]1 + [H] (hydrogen atom); 121.2
C-H: CC(=O)Oc1cc([CH]N)n[nH]1 + [H] (hydrogen atom); 82.5
N-H: CC(=O)Oc1cc(C[NH])n[nH]1 + [H] (hydrogen atom); 100.1
N-H: CC(=O)OC1=CC(CN)=N[N]1 + [H] (hydrogen atom); 99.8

## O=C(CC(F)F)SCCCl

C-C: O=[C]SCCCl + [CH2]C(F)F; 84.6
C-C: [CH2]C(=O)SCCCl + F[CH]F; 88.8
C-F: O=C(C[CH]F)SCCCl + [F] (fluorine atom); 120.9
C-S: O=[C]CC(F)F + [S]CCCl; 76.8
C-S: O=C([S])CC(F)F + [CH2]CCl; 78.2
C-C: [CH2]SC(=O)CC(F)F + [CH2]Cl; 83.1
C-Cl: [CH2]CSC(=O)CC(F)F + [Cl] (chlorine atom); 83.7
C-H: O=C([CH]C(F)F)SCCCl + [H] (hydrogen atom); 97.2
C-H: O=C(C[C](F)F)SCCCl + [H] (hydrogen atom); 102.7
C-H: O=C(CC(F)F)S[CH]CCl + [H] (hydrogen atom); 95.3
C-H: O=C(CC(F)F)SC[CH]Cl + [H] (hydrogen atom); 96.9

## CN(C)C1=CCC1

C-N: [CH3] (methyl radical) + C[N]C1=CCC1; 67.6
C-N: C[N]C + [C]1=CCC1; 99.9
C-H: [CH2]N(C)C1=CCC1 + [H] (hydrogen atom); 90.9
C-H: CN(C)C1=[C]CC1 + [H] (hydrogen atom); 113.4
C-H: CN(C)C1=C[CH]C1 + [H] (hydrogen atom); 91.0
C-H: CN(C)C1=CC[CH]1 + [H] (hydrogen atom); 92.1